## Geometry, computed (gas phase, Å, at the energy minimum)

### COC(=O)C[C@](C)(CF)N1c2snnc2N[C@@H]1S(N)(=O)=O, C9H14FN5O4S2

35
COC(=O)C[C@](C)(CF)N1c2snnc2N[C@@H]1S(N)(=O)=O
H 1.6728 -2.3385 -0.2764
H 3.3910 0.7235 0.3874
N -0.1383 -2.7270 -1.3205
C 1.4331 1.4396 -1.2923
H -2.6625 2.7393 -0.0803
H 1.8150 0.9294 -2.1765
H -2.1795 -2.4089 1.0484
C -2.0521 3.3575 0.5723
O -0.0890 -3.9628 1.3296
H 0.9380 0.4625 1.9858
O -1.5319 0.9566 1.4539
C 0.6241 -2.0473 -0.2833
H -1.9697 4.3662 0.1865
C -0.5806 1.6207 1.1037
H 1.4939 2.0223 1.3281
C 0.8491 1.1623 1.1579
N 0.4371 -0.6246 -0.5508
N -2.1524 -1.8522 -2.5362
H 3.1193 -0.6141 -0.7307
H -0.4821 -3.6350 -1.0386
H -2.4780 3.3565 1.5713
N -1.4607 -1.9395 1.5772
C 2.7278 -0.1041 0.1495
H 2.7126 -0.7887 0.9950
O -0.7052 2.8550 0.6148
N -2.6802 -0.6853 -2.7764
S -1.7929 0.5630 -2.0122
S 0.0214 -2.5377 1.3849
C 1.3362 0.4525 -0.1267
C -1.0714 -1.7767 -1.7630
C -0.6847 -0.5212 -1.3526
H -1.5258 -0.9232 1.6240
H 0.4768 1.9072 -1.5203
F 2.3104 2.4524 -0.9560
O 0.8784 -1.8799 2.3224

Rotational constants (GHz): 0.346, 0.267, 0.221

### COC(=O)C[C@](C)(C[Si](C)(C)C)[C@H]1C[C@H](C(N)=O)OCO1, C14H27NO5Si

48
COC(=O)C[C@](C)(C[Si](C)(C)C)[C@H]1C[C@H](C(N)=O)OCO1
H 2.6994 1.2705 -3.3563
H 1.3300 -2.1260 0.9962
H 2.9586 4.2047 1.4666
O 0.6927 1.1784 -2.8513
O 3.2465 1.9602 1.1440
H 0.3401 1.4500 0.1113
H 0.4351 0.6975 2.4688
Si -2.5824 -1.8890 0.4409
C 1.3237 3.1450 2.0973
H -3.9264 -0.0332 -0.5147
H 1.5299 5.1478 1.8035
H -3.7898 -1.0694 2.4485
H -0.8938 -1.3412 -1.8492
H 0.4191 -2.7980 -0.3522
C 2.8059 1.8049 -0.1885
C 0.9937 -1.9343 -0.0230
H -3.0531 -4.1925 -0.2771
C 2.1700 1.8639 2.0714
H 3.6996 1.8038 -0.8049
C -1.0865 -0.8129 0.8601
N 1.9963 4.2626 1.7412
C 1.3137 0.6280 1.8336
C -3.5294 -2.0493 2.0453
H 1.8913 -0.2555 2.1036
H 2.1418 2.6383 -0.4585
H 1.8643 -1.8406 -0.6665
H -1.4888 -4.1225 0.5314
H 2.6436 1.8005 3.0522
H -1.5090 0.1841 1.0473
O 1.3884 -0.9469 -3.0541
H -1.1137 0.3808 -1.4965
H 1.6435 2.6048 -3.9103
C 1.7278 1.5329 -3.7700
C 0.6680 -0.1323 -2.5374
H -3.2635 -1.0278 -1.8108
H -0.7338 -1.1632 1.8358
C -2.1414 -3.6012 -0.1702
C 0.9326 0.5573 0.3641
C -3.6981 -1.0582 -0.8121
H 1.5962 1.0106 -4.7139
H -4.4566 -2.6052 1.8980
O 2.1458 0.5998 -0.3950
C 0.1290 -0.6758 -0.0754
H -4.6437 -1.5993 -0.8801
H -2.9425 -2.5740 2.8007
H -1.6450 -3.5856 -1.1411
C -0.3910 -0.4351 -1.5105
O 0.1619 3.1429 2.4575

Rotational constants (GHz): 0.350, 0.202, 0.153